Computed positions (Å), relaxed positions (Å), forces (eV/Å, ±0.009) and work on the way back, half of force times distance (eV), a distorted molecule. Atoms in the order of the SMILES, hydrogens last

C/C(S)=C/C(F)(F)F:

13
positions, relaxed positions, forces, work
C 1.420 0.600 1.056 1.420 0.600 1.056 4.914 1.876 3.530 0.000
C 0.831 -0.214 0.177 0.458 -0.075 0.127 -14.599 3.998 -3.102 3.078
S 1.047 -1.497 -0.720 1.047 -1.497 -0.720 2.363 -3.018 -1.320 0.000
C -0.787 0.388 -0.040 -0.787 0.388 -0.040 4.768 -2.133 0.359 0.000
C -1.810 -0.226 -0.934 -1.810 -0.226 -0.934 0.674 0.303 0.523 0.000
F -1.416 -0.280 -2.215 -1.416 -0.280 -2.215 -0.014 -0.135 -0.274 0.000
F -2.944 0.481 -0.899 -2.944 0.481 -0.899 -0.122 0.030 -0.031 0.000
F -2.118 -1.484 -0.582 -2.118 -1.484 -0.582 -0.104 -0.274 -0.085 0.000
H 1.734 -0.088 1.841 1.734 -0.088 1.841 0.719 0.401 0.734 0.000
H 0.959 1.470 1.518 0.959 1.470 1.518 -0.555 -0.351 -0.512 0.000
H 2.310 0.920 0.514 2.310 0.920 0.514 0.789 0.521 0.621 0.000
H 2.261 -1.475 -0.163 2.261 -1.475 -0.163 0.820 -1.228 -0.588 0.000
H -1.112 1.266 0.496 -1.112 1.266 0.496 0.346 0.010 0.147 0.000

Sum of the work: 3.078 eV. Energy above the relaxed shape: 3.847 eV